Geometry and vibrations of CC(=O)Nc1cccc(NC(=O)CO)c1, C10H12N2O3 (computed, isolated molecules, Å, at the energy minimum)

Harmonic vibrations (cm^-1): 30, 33, 48, 65, 73, 85, 87, 164, 244, 254, 267, 294, 347, 374, 413, 442, 460, 526, 538, 540, 596, 608, 614, 636, 676, 701, 735, 793, 801, 898, 902, 938, 971, 991, 992, 1014, 1038, 1040, 1058, 1120, 1139, 1188, 1199, 1243, 1267, 1273, 1278, 1322, 1339, 1368, 1404, 1444, 1473, 1480, 1498, 1511, 1520, 1574, 1595, 1656, 1663, 1757, 1760, 3012, 3046, 3054, 3127, 3171, 3173, 3201, 3227, 3262, 3613, 3638, 3696
Zero-point energy: 566 kJ/mol
Entropy at 298.15 K (vibrations below 60 cm^-1 counted as 60): 518.9 J/(mol K)
Rotational constants (GHz): 1.283, 0.260, 0.217

27
CC(=O)Nc1cccc(NC(=O)CO)c1
C 0.47 3.99 -2.80
H 2.26 -3.88 0.56
O -0.28 -3.23 2.21
H -1.35 -1.30 2.41
H 1.39 4.09 -3.37
H -2.43 0.92 2.65
H 0.76 0.16 -1.03
C -1.13 -0.50 1.72
H 1.03 -1.95 -0.35
H -0.78 3.48 -0.74
C -0.54 1.56 -0.09
C 1.22 -4.21 0.65
H 0.35 4.83 -2.13
C 0.50 2.67 -2.07
C 0.07 0.32 -0.23
C -0.23 -0.71 0.68
C 0.37 -3.07 1.19
C -1.73 0.75 1.84
H -0.37 3.98 -3.50
H 0.52 -5.04 2.20
H 0.86 -4.47 -0.35
C -1.45 1.77 0.96
H -1.92 2.74 1.07
N 0.43 -1.93 0.46
O 1.16 1.72 -2.47
O 1.13 -5.31 1.50
N -0.29 2.63 -0.95